# Geometry and vibrations (calculated, isolated molecules, Å, at the energy minimum)

## C[S@](=O)C/N=C/C#N, C4H6N2OS

14
C[S@](=O)C/N=C/C#N
C 0.179 0.984 0.920
C 0.854 -1.197 0.903
N 0.483 -3.768 0.906
H -0.605 1.608 1.343
S 0.341 1.405 -0.864
H -2.043 1.477 -0.885
C 0.622 -2.619 0.905
N -0.138 -0.406 1.043
H 1.886 -0.874 0.788
H -1.416 -0.185 -1.147
O 1.307 0.421 -1.407
H -1.331 1.028 -2.457
H 1.152 1.259 1.335
C -1.291 0.868 -1.383

Frequencies (harmonic, cm-1): 76, 78, 168, 183, 205, 253, 299, 337, 391, 444, 494, 602, 641, 696, 899, 935, 959, 983, 1031, 1080, 1113, 1214, 1256, 1337, 1390, 1454, 1468, 1485, 1653, 2285, 3037, 3053, 3116, 3131, 3156, 3174
Zero-point energy: 63.0 kcal/mol
Entropy at 298.15 K (vibrations below 60 cm^-1 counted as 60): 389.7 J/(mol K)
Rotational constants (GHz): 3.571, 0.953, 0.931

## C[S@](=O)C/N=C\CC#N, C5H8N2OS

17
C[S@](=O)C/N=C\CC#N
N 0.720 -0.242 -0.865
H -1.919 -1.927 -1.982
C -2.105 -0.978 -1.483
C 1.045 0.845 -0.290
H 0.234 1.914 1.356
H 1.398 1.642 -0.940
C 2.312 1.792 1.570
O -1.714 0.256 0.811
H 0.645 -1.456 0.900
H 0.822 0.341 1.819
H -3.171 -0.771 -1.455
S -1.581 -1.102 0.228
H -1.564 -0.168 -1.963
C 1.034 1.194 1.183
H 0.307 -2.269 -0.642
N 3.331 2.263 1.846
C 0.204 -1.335 -0.092

Frequencies (harmonic, cm-1): 32, 76, 87, 134, 196, 222, 237, 312, 351, 364, 396, 504, 533, 586, 659, 700, 832, 901, 950, 960, 978, 999, 1015, 1079, 1109, 1217, 1232, 1266, 1308, 1335, 1426, 1442, 1455, 1468, 1497, 1707, 2299, 3040, 3052, 3086, 3111, 3122, 3150, 3156, 3173
Zero-point energy: 81.1 kcal/mol
Entropy at 298.15 K (vibrations below 60 cm^-1 counted as 60): 417.0 J/(mol K)
Rotational constants (GHz): 3.586, 0.691, 0.644

## C[S@](=O)C/N=C/O, C3H7NO2S

14
C[S@](=O)C/N=C/O
C 0.058 1.006 0.777
S -1.054 1.089 -0.676
O -0.185 0.816 -1.848
N 0.792 -0.223 0.797
H -1.261 -1.249 -0.289
O 2.540 -1.381 -0.081
C -1.963 -0.423 -0.349
H 2.114 -2.052 0.467
H -0.561 1.111 1.667
H 2.197 0.547 -0.562
H -2.646 -0.555 -1.184
C 1.808 -0.269 0.039
H 0.682 1.897 0.665
H -2.522 -0.312 0.579

Frequencies (harmonic, cm-1): 82, 95, 180, 198, 263, 295, 344, 354, 467, 622, 627, 655, 700, 904, 956, 982, 995, 1065, 1108, 1198, 1234, 1281, 1332, 1361, 1406, 1455, 1466, 1483, 1712, 3028, 3051, 3110, 3154, 3157, 3172, 3764
Zero-point energy: 67.6 kcal/mol
Entropy at 298.15 K (vibrations below 60 cm^-1 counted as 60): 371.7 J/(mol K)
Rotational constants (GHz): 3.994, 1.365, 1.310